## Computed conformers (gas phase, atoms numbered as in the SMILES, hydrogens last, from a machine-learned potential, ±0.1 kcal/mol)

### COC[C@@H]1N[C@H]1SC

conformer: shape | relative energy (kcal/mol)
- 1: C1-O2-C3-C4 178°; O2-C3-C4-N5 157°; N5-C6-S7-C8 -79° | 0.00
- 2: C1-O2-C3-C4 -70°; O2-C3-C4-N5 165°; N5-C6-S7-C8 -81° | 0.07
- 3: C1-O2-C3-C4 71°; O2-C3-C4-N5 -94°; N5-C6-S7-C8 -80° | 0.08
- 4: C1-O2-C3-C4 178°; O2-C3-C4-N5 -91°; N5-C6-S7-C8 -79° | 0.19
- 5: C1-O2-C3-C4 178°; O2-C3-C4-N5 157°; N5-C6-S7-C8 145° | 0.67

19
COC[C@@H]1N[C@H]1SC conformer 1, 0.00 kcal/mol
C 0.1654 -1.0392 3.3667
O 0.5263 -0.9120 2.0113
C 0.2259 0.3725 1.5187
C 0.6851 0.4568 0.0981
N 0.0044 1.4786 -0.7101
C -0.2086 0.0496 -1.0023
S 0.5274 -0.6822 -2.4327
C -0.6388 -0.0919 -3.6762
H 0.7186 -0.3302 3.9902
H 0.4080 -2.0518 3.6739
H -0.9060 -0.8664 3.5078
H -0.8514 0.5699 1.5636
H 0.7308 1.1396 2.1196
H 1.7462 0.3134 -0.0641
H 0.6610 1.8487 -1.3896
H -1.2022 -0.3039 -0.7570
H -0.6556 0.9947 -3.7069
H -1.6370 -0.4732 -3.4748
H -0.2996 -0.4732 -4.6361

19
COC[C@@H]1N[C@H]1SC conformer 2, 0.07 kcal/mol
C 1.9901 -0.0943 1.8482
O 2.3679 0.9643 0.9936
C 1.2643 1.5934 0.3837
C 0.5936 0.7281 -0.6476
N -0.7466 1.1740 -1.0560
C -0.5944 -0.0857 -0.3138
S -0.7718 -1.6426 -1.1316
C -2.5723 -1.7579 -1.1420
H 1.5502 -0.9291 1.2978
H 2.8918 -0.4353 2.3482
H 1.2717 0.2500 2.5994
H 0.5214 1.8969 1.1308
H 1.6525 2.4916 -0.0942
H 1.2447 0.3321 -1.4184
H -0.8833 0.9567 -2.0380
H -0.9837 -0.0453 0.6966
H -2.9603 -1.7794 -0.1265
H -3.0091 -0.9272 -1.6906
H -2.8268 -2.6903 -1.6396

19
COC[C@@H]1N[C@H]1SC conformer 3, 0.08 kcal/mol
C -1.1805 -2.6264 -1.2552
O -0.7470 -1.6623 -2.1941
C -0.7427 -0.3538 -1.6725
C 0.3349 -0.1255 -0.6521
N -0.0312 -0.3232 0.7622
C 0.2534 1.0308 0.2632
S 1.7631 1.8479 0.6861
C 1.3148 2.4295 2.3338
H -0.4888 -2.7177 -0.4166
H -2.1672 -2.3689 -0.8603
H -1.2370 -3.5737 -1.7828
H -0.5802 0.3054 -2.5248
H -1.7123 -0.1141 -1.2195
H 1.3300 -0.4334 -0.9516
H 0.7842 -0.6522 1.2707
H -0.6192 1.6712 0.2163
H 2.1784 2.9579 2.7295
H 0.4721 3.1146 2.2813
H 1.0752 1.5939 2.9864

19
COC[C@@H]1N[C@H]1SC conformer 4, 0.19 kcal/mol
C 3.1862 1.5105 -1.1103
O 2.3988 0.7752 -0.2036
C 1.0249 0.9403 -0.4654
C 0.2571 0.1032 0.5044
N -0.0505 -1.2694 0.0815
C -1.1373 -0.2872 0.2161
S -2.2628 -0.3673 1.5783
C -3.3377 -1.6821 0.9702
H 3.0280 1.1682 -2.1373
H 2.9556 2.5792 -1.0578
H 4.2258 1.3556 -0.8376
H 0.7461 1.9966 -0.3561
H 0.7845 0.6221 -1.4866
H 0.5111 0.2552 1.5463
H -0.0567 -1.8732 0.8972
H -1.5791 0.0066 -0.7282
H -4.0946 -1.8535 1.7314
H -3.8254 -1.3819 0.0457
H -2.7741 -2.5981 0.8119

### COC[C@@H]1N[C@@H]1[SiH3]

- 1: C1-O2-C3-C4 171°; O2-C3-C4-N5 34° | 0.00
- 2: C1-O2-C3-C4 -179°; O2-C3-C4-N5 139° | 0.98
- 3: C1-O2-C3-C4 177°; O2-C3-C4-N5 -92° | 1.81
- 4: C1-O2-C3-C4 72°; O2-C3-C4-N5 -93° | 1.85
- 5: C1-O2-C3-C4 179°; O2-C3-C4-N5 140° | 2.05

18
COC[C@@H]1N[C@@H]1[SiH3] conformer 1, 0.00 kcal/mol
C -1.0600 -1.7670 -1.0773
O -0.0997 -0.9588 -0.4333
C 0.3733 0.0782 -1.2632
C 1.2008 1.0057 -0.4201
N 1.9922 0.4711 0.6780
C 0.7898 1.3097 0.9756
Si -0.7484 0.6022 1.7734
H -1.9287 -1.1743 -1.3767
H -1.3699 -2.5281 -0.3677
H -0.6335 -2.2465 -1.9618
H 0.9698 -0.3401 -2.0822
H -0.4700 0.6265 -1.7009
H 1.6972 1.7861 -0.9840
H 1.7303 -0.5024 0.8070
H 1.0774 2.2901 1.3381
H -0.5297 -0.7611 2.2891
H -1.9260 0.6318 0.8806
H -1.0648 1.4768 2.9256

18
COC[C@@H]1N[C@@H]1[SiH3] conformer 2, 0.98 kcal/mol
C -2.4605 0.9528 -0.3781
O -1.0614 1.0455 -0.2383
C -0.4019 0.0996 -1.0526
C 1.0734 0.2459 -0.8427
N 1.8265 -1.0061 -0.7664
C 1.6982 -0.1478 0.4474
Si 0.7570 -0.8509 1.8937
H -2.9029 1.6987 0.2753
H -2.7678 1.1486 -1.4099
H -2.8185 -0.0400 -0.0887
H -0.6592 0.2622 -2.1063
H -0.7043 -0.9177 -0.7856
H 1.5389 1.0776 -1.3567
H 2.7458 -0.8797 -1.1728
H 2.5772 0.4372 0.7003
H 1.5894 -1.8748 2.5573
H 0.4744 0.2245 2.8642
H -0.5043 -1.4757 1.4597

18
COC[C@@H]1N[C@@H]1[SiH3] conformer 3, 1.81 kcal/mol
C 2.7069 -1.2969 0.6454
O 1.8953 -0.7750 -0.3800
C 0.5680 -0.5912 0.0589
C -0.2016 0.0370 -1.0578
N -0.2619 1.4948 -1.0719
C -1.5139 0.7106 -0.8552
Si -2.3617 0.9921 0.7785
H 3.7040 -1.4278 0.2360
H 2.7533 -0.6121 1.4972
H 2.3310 -2.2641 0.9938
H 0.1265 -1.5592 0.3327
H 0.5416 0.0628 0.9360
H -0.0680 -0.4583 -2.0123
H -0.2319 1.8362 -2.0250
H -2.1758 0.6328 -1.7127
H -1.3831 1.0611 1.8771
H -3.1119 2.2612 0.7137
H -3.3167 -0.1040 1.0455

18
COC[C@@H]1N[C@@H]1[SiH3] conformer 4, 1.85 kcal/mol
C -1.7267 -0.9998 1.8189
O -1.0687 -1.8400 0.8918
C -0.4540 -1.1218 -0.1554
C 0.7733 -0.3810 0.2925
N 0.6028 1.0095 0.7185
C 1.3897 0.7099 -0.5135
Si 0.7173 1.4191 -2.1000
H -2.2380 -1.6496 2.5231
H -1.0267 -0.3591 2.3577
H -2.4580 -0.3615 1.3149
H -0.1785 -1.8658 -0.9033
H -1.1614 -0.4154 -0.6023
H 1.4644 -0.9873 0.8675
H 1.2379 1.2184 1.4804
H 2.4689 0.7691 -0.4048
H -0.7532 1.3520 -2.1306
H 1.1444 2.8280 -2.2029
H 1.2666 0.6753 -3.2526